Calculated reaction energies (gas phase, 298.15 K, from a machine-learned potential, ±0.6 kcal/mol)

reaction                                                   type                                                ΔH (kcal/mol)  Gibbs energy of reaction (kcal/mol)  log10 K
COCC(C)S(C)(=O)=O + ClCl = COCC(C)(Cl)S(C)(=O)=O + Cl      chlorination of a saturated carbon                  -27.3          -26.3                                19.3
COCC(C)S(C)(=O)=O + ClCl = COCC(C)S(=O)(=O)CCl + Cl        chlorination of a saturated carbon                  -23.4          -22.7                                16.6
COCC(C)S(C)(=O)=O + C = CCOC + CCS(C)(=O)=O                exchange of groups with methane                     4.6            2.0                                  -1.5
COCC(C)S(C)(=O)=O + C = CC + COCCS(C)(=O)=O                exchange of groups with methane                     4.4            3.4                                  -2.5
NC(=O)C=CC=O + Cl = NC(=O)C(Cl)CC=O                        addition of hydrogen chloride to the C=C bond       -12.6          -0.7                                 0.5
NC(=O)C=CC=O + C#N = N#CC(O)C=CC(N)=O                      addition of hydrogen cyanide to the carbonyl group  -11.9          0.3                                  -0.3
NC(=O)C=CC=O + [H][H] = NC(=O)C=CCO                        hydrogenation of the C=O bond                       -16.9          -7.3                                 5.3
NC(=O)C=CC=O + Br = NC(=O)C(Br)CC=O                        addition of hydrogen bromide to the C=C bond        -14.2          -2.8                                 2.1
NC(=O)C=CC=O + O = NC(=O)C(O)CC=O                          addition of water to the C=C bond                   -13.0          -0.7                                 0.5
NC(=O)C=CC=O + CO = COC(O)C=CC(N)=O                        addition of methanol to the carbonyl group          -10.2          2.3                                  -1.7
NC(=O)C=CC=O + CN = CN=CC=CC(N)=O + O                      imine formation with methylamine                    -7.1           -5.7                                 4.2
NC(=O)C=CC=O + [H][H] = NC(=O)CCC=O                        hydrogenation of the C=C bond                       -29.4          -19.6                                14.4
CC(C)CC(=O)C=CN(C)C + CN = CN=C(C=CN(C)C)CC(C)C + O        imine formation with methylamine                    2.2            4.0                                  -3.0
CC(C)CC(=O)C=CN(C)C + [H][H] = CC(C)CC(O)C=CN(C)C          hydrogenation of the C=O bond                       -7.7           1.3                                  -1.0
CC(C)CC(=O)C=CN(C)C + NO = CC(C)CC(C=CN(C)C)=NO + O        oxime formation                                     -8.8           -6.8                                 5.0
CC(C)CC(=O)C=CN(C)C + ClCl = CC(C)C(Cl)C(=O)C=CN(C)C + Cl  chlorination of a saturated carbon                  -29.6          -28.8                                21.1
CC(C)CC(=O)C=CN(C)C + O = CC(C)CC(=O)CC(O)N(C)C            addition of water to the C=C bond                   -5.4           6.9                                  -5.0
CC(C)CC(=O)C=CN(C)C + BrBr = CC(C)CC(=O)C(Br)C(Br)N(C)C    addition of bromine to the C=C bond                 -23.5          -11.3                                8.3
CC(C)CC(=O)C=CN(C)C + Cl = CC(C)CC(=O)C(Cl)CN(C)C          addition of hydrogen chloride to the C=C bond       -0.9           10.4                                 -7.6
CC(C)CC(=O)C=CN(C)C + C=CC=C = CC(C)CC(=O)C1CC=CCC1N(C)C   Diels-Alder reaction with 1,3-butadiene             -28.6          -12.6                                9.2
O=C(O)NOC(F)(F)F + CN = CNC(=O)NOC(F)(F)F + O              condensation of the acid with methylamine           -10.1          -9.8                                 7.2
O=C(O)NOC(F)(F)F + O = NOC(F)(F)F + O=C(O)O                hydrolysis of the C(=O)-N bond                      -1.4           -2.4                                 1.7
O=C(O)NOC(F)(F)F + CO = COC(=O)NOC(F)(F)F + O              esterification with methanol                        -5.2           -4.1                                 3.0
CC(=O)OCN=CCF + [H][H] = CC(=O)OCNCCF                      hydrogenation of the C=N bond                       -24.8          -15.6                                11.4
CC(=O)OCN=CCF + ClCl = CC(=O)OC(Cl)N=CCF + Cl              chlorination of a saturated carbon                  -28.2          -27.5                                20.2
CC(=O)OCN=CCF + ClCl = CC(=O)OCN=CC(F)Cl + Cl              chlorination of a saturated carbon                  -29.2          -28.2                                20.6
CC(=O)OCN=CCF + O = CC(=O)O + OCN=CCF                      hydrolysis of the C(=O)-O bond                      2.8            1.2                                  -0.9
CC(=O)OCN=CCF + C = CC + O=COCN=CCF                        exchange of groups with methane                     10.8           10.8                                 -7.9
C=NC(=O)CC#N + C = C=NC=O + CCC#N                          exchange of groups with methane                     7.7            6.1                                  -4.4
C=NC(=O)CC#N + [H][H] = CNC(=O)CC#N                        hydrogenation of the C=N bond                       -39.8          -31.4                                23.0
C=NC(=O)CC#N + C = C#N + C=NC(=O)CC                        exchange of groups with methane                     6.5            6.3                                  -4.6
C=NC(=O)CC#N + O = C=NC(=O)CC(N)=O                         addition of water to the C≡N bond                   -21.0          -9.3                                 6.8
C=NC(=O)CC#N + ClCl = C=NC(=O)C(Cl)C#N + Cl                chlorination of a saturated carbon                  -19.7          -19.0                                13.9